## Calculated tautomeric equilibria (gas phase, 298.15 K, from a machine-learned potential, ±1.7 kJ/mol)

tautomer A: tautomer B | ΔH (A to B) (kJ/mol) | ΔG (A to B) (kJ/mol) | B at equilibrium (%)
O=[N+]([O-])NC(S)=NCF: O=[N+]([O-])NC(=S)NCF | -59 | -57 | >99
O=[N+]([O-])N=C(S)NCF: O=[N+]([O-])NC(=S)NCF | -32 | -31 | >99